Bonds broken and formed (computed, isolated molecules, 298.15 K, bond dissociation enthalpies in kJ/mol, from a machine-learned potential, ±1.8 kJ/mol)

CCC(=C=O)C[N+](=O)[O-] + hydrogen fluoride, F -> O=[N+]([O-])CF + CCC=C=O: ΔH 66.6 kJ/mol
  broken: C-C in CCC(=C=O)C[N+](=O)[O-] 374.1, F-H in hydrogen fluoride, F 570.3
  formed: C-F in O=[N+]([O-])CF 455.2, C-H in CCC=C=O 422.6

CCC(O)=C=O + hydrogen chloride, Cl -> O=C=C(O)CCl + methane, C: ΔH 12.4 kJ/mol
  broken: C-C in CCC(O)=C=O 278.9, Cl-H in hydrogen chloride, Cl 431.1
  formed: C-Cl in O=C=C(O)CCl 259.6, C-H in methane, C 438.0

CCCC=C=O + hydrogen fluoride, F -> O=C=CCCF + methane, C: ΔH 34.4 kJ/mol
  broken: C-C in CCCC=C=O 376.3, F-H in hydrogen fluoride, F 570.3
  formed: C-F in O=C=CCCF 474.2, C-H in methane, C 438.0